Tautomers, computed (gas phase, 298.15 K, from a machine-learned potential, ±2 kJ/mol)

| tautomer A | tautomer B | ΔH (A to B) (kJ/mol) | ΔG (A to B) (kJ/mol) |
| --- | --- | --- | --- |
| CC(=O)NC1CCCC(N=C(C)O)O1 | CC(=O)NC1CCCC(NC(C)=O)O1 | -35.1 | -38.6 |
| CC(O)=NC1CCCC(N=C(C)O)O1 | CC(=O)NC1CCCC(NC(C)=O)O1 | -87.6 | -94.3 |
| C=C(O)NC1CCCC(NC(=C)O)O1 | CC(=O)NC1CCCC(NC(C)=O)O1 | -201.6 | -207.0 |
| C=C(O)NC1CCCC(NC(C)=O)O1 | CC(=O)NC1CCCC(NC(C)=O)O1 | -96.2 | -97.5 |
| O=C(CC=C(O)O)C(O)=CCO | O=C(O)CCC(=O)C(=O)CCO | -109.7 | -109.7 |
| O=C(CCO)C(O)=CC=C(O)O | O=C(O)CCC(=O)C(=O)CCO | -68.3 | -71.5 |
| O=C(O)CCC(=O)C(O)=CCO | O=C(O)CCC(=O)C(=O)CCO | -15.7 | -12.6 |
| O=C(CC=C(O)O)C(=O)CCO | O=C(O)CCC(=O)C(=O)CCO | -96.2 | -98.0 |
| C=CC1=CC=C(S)CN1 | CCc1ccc(S)cn1 | -125.7 | -127.3 |
| CC=C1C=CC(S)=CN1 | CCc1ccc(S)cn1 | -85.6 | -85.8 |
| C=CC1=CCC(=S)CN1 | CCc1ccc(S)cn1 | -143.5 | -146.9 |
| CCC1=NCC(=S)C=C1 | CCc1ccc(S)cn1 | -99.7 | -101.3 |
| OC(O)=CCCC=C(O)O | O=C(O)CCCCC(=O)O | -194.6 | -199.6 |
| O=C(O)CCCC=C(O)O | O=C(O)CCCCC(=O)O | -101.6 | -100.1 |
| COC(O)=C(O)C(=O)OCSC | COC(=O)C(O)C(=O)OCSC | -63.8 | -63.4 |
| COC(=O)C(=O)C(O)OCSC | COC(=O)C(O)C(=O)OCSC | -67.3 | -67.2 |
| COC(=O)C(O)=C(O)OCSC | COC(=O)C(O)C(=O)OCSC | -56.1 | -57.8 |
| COC(O)C(=O)C(=O)OCSC | COC(=O)C(O)C(=O)OCSC | -79.0 | -76.8 |